Calculated acidities of CC(=O)NCCCCCl (gas phase, 298.15 K, from a machine-learned potential, ±0.5 kcal/mol)

{"ion_formed": "CC(=O)[N-]CCCCCl", "atom": "N", "deprotonation_enthalpy_kcal_per_mol": 354.0}
{"ion_formed": "[CH2-]C(=O)NCCCCCl", "atom": "C", "deprotonation_enthalpy_kcal_per_mol": 372.5}